**Computed bond strengths of CC#Cc1ccccc1 (propynylbenzene) (gas phase, 298.15 K, ±2 kJ/mol)**

bond: radicals formed; bond dissociation enthalpy (kJ/mol)
C-H: [CH2]C#Cc1ccccc1 + [H] (hydrogen atom); 369.5
C-H: CC#Cc1c[c]ccc1 + [H] (hydrogen atom); 471.5
C-H: CC#Cc1cc[c]cc1 + [H] (hydrogen atom); 472.4
C-H: CC#Cc1[c]cccc1 + [H] (hydrogen atom); 475.8
C-C: [CH3] (methyl radical) + [C]#Cc1ccccc1; 516.1
C-C: [C]#CC + [c]1ccccc1 (phenyl radical); 583.0